# Computed geometry and vibrations (gas phase, Å, at the energy minimum)

## COC(=O)/N=C/C=C/SC, C6H9NO2S

Frequencies (harmonic, cm-1): 20, 47, 68, 79, 141, 152, 168, 176, 249, 260, 300, 331, 377, 487, 562, 734, 741, 791, 834, 869, 949, 966, 982, 1002, 1038, 1078, 1188, 1188, 1225, 1243, 1301, 1311, 1363, 1378, 1479, 1480, 1491, 1497, 1508, 1618, 1658, 1762, 3056, 3065, 3068, 3146, 3151, 3153, 3158, 3181, 3190
Zero-point energy: 91.9 kcal/mol
Entropy at 298.15 K (vibrations below 60 cm^-1 counted as 60): 458.2 J/(mol K)
Rotational constants (GHz): 5.952, 0.308, 0.295

19
COC(=O)/N=C/C=C/SC C6H9NO2S
C -3.6853 0.6058 2.9519
O -2.5022 1.1420 2.3549
C -2.0178 0.4080 1.3530
O -2.5198 -0.6201 0.9653
N -0.8698 1.0442 0.8315
C -0.1397 0.2778 0.1037
C 1.0525 0.7695 -0.5353
C 1.8041 -0.0555 -1.2884
S 3.2493 0.4275 -2.1065
C 3.7030 -1.1263 -2.8976
H -3.4907 -0.3823 3.3611
H -4.4801 0.5345 2.2140
H -3.9530 1.3011 3.7386
H -0.4092 -0.7700 -0.0503
H 1.3106 1.8100 -0.3897
H 1.5099 -1.0925 -1.4099
H 2.9223 -1.4519 -3.5794
H 3.9060 -1.8921 -2.1540
H 4.6098 -0.9296 -3.4630

## COC(=O)/N=C/C=C\SC, C6H9NO2S

Frequencies (harmonic, cm-1): 20, 24, 66, 110, 147, 155, 160, 172, 226, 242, 323, 387, 433, 493, 635, 730, 744, 750, 779, 821, 943, 961, 980, 1003, 1029, 1078, 1134, 1188, 1225, 1229, 1302, 1350, 1362, 1410, 1480, 1480, 1491, 1497, 1508, 1605, 1662, 1768, 3055, 3064, 3072, 3146, 3150, 3157, 3168, 3179, 3204
Zero-point energy: 91.9 kcal/mol
Entropy at 298.15 K (vibrations below 60 cm^-1 counted as 60): 454.6 J/(mol K)
Rotational constants (GHz): 4.066, 0.375, 0.350

19
COC(=O)/N=C/C=C\SC C6H9NO2S
C 3.7949 2.6489 -0.0893
O 2.8605 1.8803 -0.8515
C 1.7064 1.6505 -0.2245
O 1.4399 2.0588 0.8795
N 0.8643 0.8958 -1.0707
C -0.0107 0.1959 -0.4440
C -0.9598 -0.6161 -1.1655
C -1.9056 -1.3628 -0.5620
S -2.1909 -1.4434 1.1506
C -3.3673 -2.8075 1.1943
H 4.0440 2.1351 0.8357
H 3.3766 3.6238 0.1467
H 4.6697 2.7485 -0.7210
H -0.0462 0.1975 0.6479
H -0.8895 -0.6162 -2.2438
H -2.5777 -1.9601 -1.1660
H -3.6230 -2.9570 2.2400
H -4.2677 -2.5560 0.6401
H -2.9181 -3.7160 0.8036